Calculated vibrations (isolated molecules, harmonic):

CO[C@@]1(N[C@@H]2CCCCCN2)CCCC[C@@H]1OC(F)(F)F, C14H25F3N2O2

Vibrational wavenumbers, cm⁻¹: 31, 37, 49, 52, 81, 110, 118, 128, 143, 159, 196, 208, 215, 221, 247, 270, 288, 309, 322, 341, 356, 393, 400, 434, 455, 468, 489, 513, 517, 530, 577, 602, 609, 630, 658, 681, 693, 741, 778, 786, 816, 843, 846, 862, 884, 892, 914, 925, 942, 961, 993, 998, 1018, 1033, 1055, 1056, 1070, 1080, 1098, 1113, 1118, 1126, 1132, 1169, 1177, 1180, 1183, 1189, 1209, 1228, 1237, 1254, 1259, 1264, 1265, 1298, 1304, 1312, 1313, 1324, 1334, 1352, 1372, 1373, 1378, 1382, 1386, 1390, 1393, 1396, 1404, 1418, 1430, 1477, 1479, 1483, 1488, 1490, 1495, 1496, 1499, 1506, 1507, 1508, 1514, 1522, 1540, 3003, 3006, 3014, 3015, 3021, 3021, 3026, 3035, 3045, 3050, 3058, 3060, 3063, 3069, 3074, 3076, 3081, 3083, 3100, 3108, 3119, 3126, 3130, 3538, 3562
Zero-point energy: 250.6 kcal/mol
Entropy at 298.15 K (vibrations below 60 cm^-1 counted as 60): 609.4 J/(mol K)
Rotational constants (GHz): 0.499, 0.185, 0.164

CO[C@@]1(N[C@H]2CCCCCN2)CCCC[C@@H]1OC(F)(F)F, C14H25F3N2O2

Vibrational wavenumbers, cm⁻¹: 33, 38, 50, 54, 63, 94, 121, 137, 164, 171, 179, 203, 215, 242, 253, 268, 301, 308, 332, 342, 353, 374, 379, 442, 451, 464, 486, 508, 515, 552, 582, 590, 631, 640, 659, 669, 715, 725, 762, 770, 813, 851, 856, 858, 879, 888, 912, 923, 937, 982, 986, 993, 1018, 1036, 1047, 1062, 1066, 1070, 1097, 1111, 1124, 1134, 1149, 1169, 1177, 1178, 1181, 1191, 1203, 1211, 1232, 1245, 1260, 1262, 1278, 1295, 1300, 1310, 1324, 1326, 1347, 1358, 1368, 1377, 1378, 1383, 1393, 1396, 1399, 1403, 1405, 1414, 1421, 1461, 1478, 1482, 1483, 1486, 1493, 1494, 1495, 1500, 1506, 1511, 1514, 1523, 1532, 2992, 3010, 3013, 3017, 3026, 3038, 3040, 3042, 3047, 3053, 3062, 3062, 3070, 3078, 3083, 3087, 3087, 3091, 3091, 3093, 3101, 3114, 3142, 3536, 3592
Zero-point energy: 250.7 kcal/mol
Entropy at 298.15 K (vibrations below 60 cm^-1 counted as 60): 610.0 J/(mol K)
Rotational constants (GHz): 0.407, 0.237, 0.173

CO[C@@]1(NC[C@]23CCCO[C@H]2OCCC3)Cc2nncnc2CS1, C16H24N4O3S

Vibrational wavenumbers, cm⁻¹: 20, 24, 48, 53, 85, 98, 125, 135, 138, 157, 163, 188, 221, 238, 248, 278, 288, 319, 328, 345, 347, 357, 384, 401, 408, 413, 428, 434, 467, 483, 499, 519, 564, 573, 605, 627, 665, 693, 709, 732, 752, 763, 777, 808, 854, 857, 871, 888, 890, 895, 924, 931, 942, 957, 972, 999, 1010, 1014, 1039, 1055, 1062, 1067, 1073, 1082, 1097, 1130, 1137, 1144, 1168, 1177, 1178, 1182, 1190, 1191, 1214, 1216, 1225, 1234, 1241, 1250, 1262, 1262, 1303, 1305, 1315, 1322, 1333, 1335, 1352, 1364, 1381, 1387, 1391, 1395, 1405, 1407, 1417, 1425, 1447, 1455, 1464, 1474, 1486, 1489, 1492, 1496, 1507, 1510, 1512, 1519, 1522, 1525, 1564, 1583, 2980, 2986, 3009, 3028, 3032, 3038, 3041, 3046, 3047, 3054, 3068, 3078, 3080, 3089, 3092, 3096, 3103, 3108, 3112, 3122, 3128, 3150, 3206, 3548
Zero-point energy: 254.3 kcal/mol
Entropy at 298.15 K (vibrations below 60 cm^-1 counted as 60): 628.8 J/(mol K)
Rotational constants (GHz): 0.581, 0.107, 0.101

CO[C@@]1(NCN)CSC[C@@H](N)C[C@@H]2COC[C@@H]21, C11H23N3O2S

Vibrational wavenumbers, cm⁻¹: 39, 69, 81, 102, 116, 136, 150, 172, 182, 194, 200, 221, 238, 264, 285, 292, 311, 330, 348, 373, 381, 407, 430, 458, 498, 542, 586, 607, 680, 696, 727, 768, 801, 810, 842, 853, 869, 879, 894, 925, 930, 937, 944, 991, 997, 1026, 1031, 1042, 1082, 1101, 1108, 1121, 1124, 1134, 1154, 1169, 1181, 1190, 1199, 1222, 1230, 1237, 1245, 1253, 1257, 1270, 1281, 1308, 1323, 1341, 1362, 1378, 1385, 1392, 1399, 1402, 1410, 1424, 1433, 1454, 1458, 1484, 1500, 1509, 1514, 1522, 1528, 1533, 1537, 1658, 1670, 2936, 3008, 3009, 3010, 3026, 3035, 3050, 3051, 3068, 3070, 3077, 3084, 3088, 3099, 3113, 3127, 3129, 3130, 3484, 3491, 3504, 3577, 3590
Zero-point energy: 222.9 kcal/mol
Entropy at 298.15 K (vibrations below 60 cm^-1 counted as 60): 555.1 J/(mol K)
Rotational constants (GHz): 0.530, 0.368, 0.315